# Calculated conformers of CC(=O)C/C=C/C=C\C=C\Br (gas phase, atoms numbered as in the SMILES, hydrogens last, machine-learned potential, ±0.1 kcal/mol)

conformer: shape, ΔE (kcal/mol)
1: C1-C2-C4-C5 -87°; C2-C4-C5-C6 115°; C5-C6-C7-C8 -179°; C7-C8-C9-C10 180°, 0.00
2: C1-C2-C4-C5 167°; C2-C4-C5-C6 -128°; C5-C6-C7-C8 -180°; C7-C8-C9-C10 179°, 0.02
3: C1-C2-C4-C5 70°; C2-C4-C5-C6 108°; C5-C6-C7-C8 -179°; C7-C8-C9-C10 180°, 0.76
4: C1-C2-C4-C5 -81°; C2-C4-C5-C6 -20°; C5-C6-C7-C8 -180°; C7-C8-C9-C10 179°, 0.94
5: C1-C2-C4-C5 175°; C2-C4-C5-C6 -119°; C5-C6-C7-C8 -43°; C7-C8-C9-C10 175°, 2.49